Enthalpies of homolysis of CC(C)c1ccc(S)cn1 (calculated, gas phase, 298.15 K, machine-learned potential, ±2 kJ/mol)

bond: radicals formed | enthalpy of homolysis (kJ/mol)
C-H: CC(C)c1[c]cc(S)cn1 + [H] | 471.7
C-H: CC(C)c1c[c]c(S)cn1 + [H] | 470.3
C-H: CC(C)c1ccc(S)[c]n1 + [H] | 445.7
C-H: [CH2]C(C)c1ccc(S)cn1 + [H] | 427.1
C-C: C[CH]C + Sc1cc[c]nc1 | 412.9
C-S: CC(C)c1cc[c]cn1 + [SH] | 368.5
C-H: C[C](C)c1ccc(S)cn1 + [H] | 358.7
S-H: CC(C)c1ccc([S])cn1 + [H] | 333.8
C-C: [CH3] + C[CH]c1ccc(S)cn1 | 319.3